Conformers, calculated (gas phase, atoms numbered as in the SMILES, hydrogens last, machine-learned potential, ±0.1 kcal/mol):

**CN[C@]1(/C=N/O)C[C@@H]2CC[C@H](Cl)C[C@@H]2N1**

conformer: shape | relative energy (kcal/mol)
1: C1-N2-C3-C4 -58°; N2-C3-C4-N5 132°; C4-N5-O6-H21 179°; C7 on C8 axial; Cl12 on C11 equatorial; N15 on C14 equatorial; hydrogen bond N15-H···N5 2.15 Å | 0.00
2: C1-N2-C3-C4 -72°; N2-C3-C4-N5 127°; C4-N5-O6-H21 -180°; C7 on C8 equatorial; Cl12 on C11 axial; N15 on C14 axial | 0.47
3: C1-N2-C3-C4 -50°; N2-C3-C4-N5 -115°; C4-N5-O6-H21 179°; C7 on C8 equatorial; Cl12 on C11 axial; N15 on C14 axial | 1.86
4: C1-N2-C3-C4 -176°; N2-C3-C4-N5 -136°; C4-N5-O6-H21 -179°; C7 on C8 equatorial; Cl12 on C11 axial; N15 on C14 axial | 2.10
5: C1-N2-C3-C4 67°; N2-C3-C4-N5 -112°; C4-N5-O6-H21 179° | 3.29

**CN[C@]1(/C=N\O)C[C@H]2CC[C@H](Cl)C[C@@H]2N1**

1: C1-N2-C3-C4 -73°; N2-C3-C4-N5 174°; C4-N5-O6-H21 179°; C7 on C8 equatorial; Cl12 on C11 equatorial; N15 on C14 equatorial | 0.00
2: C1-N2-C3-C4 -68°; N2-C3-C4-N5 -39°; C4-N5-O6-H21 12°; C7 on C8 equatorial; Cl12 on C11 equatorial; N15 on C14 equatorial; hydrogen bond O6-H···N2 1.79 Å | 0.33
3: C1-N2-C3-C4 39°; N2-C3-C4-N5 61°; C4-N5-O6-H21 -179°; C7 on C8 equatorial; Cl12 on C11 equatorial; N15 on C14 equatorial | 1.39
4: C1-N2-C3-C4 50°; N2-C3-C4-N5 173°; C4-N5-O6-H21 180°; C7 on C8 equatorial; Cl12 on C11 equatorial; N15 on C14 equatorial | 2.46
5: C1-N2-C3-C4 -63°; N2-C3-C4-N5 -48°; C4-N5-O6-H21 17°; C7 on C8 equatorial; Cl12 on C11 equatorial; N15 on C14 equatorial; hydrogen bond O6-H···N2 1.85 Å | 3.01

**CN[C@]1(/C=N/O)CCC[C@@]2([C@H](N)S(N)(=O)=O)S[C@@H](B(O)O)C[C@H]2C1**

1: C1-N2-C3-C4 69°; N2-C3-C4-N5 13°; C4-N5-O6-H30 179°; C9-C10-C11-N12 57°; C10-C11-N12-H38 -83° | 0.00
2: C1-N2-C3-C4 74°; N2-C3-C4-N5 -115°; C4-N5-O6-H30 -3°; C9-C10-C11-N12 50°; C10-C11-N12-H38 -55° | 2.14
3: C1-N2-C3-C4 64°; N2-C3-C4-N5 20°; C4-N5-O6-H30 178°; C9-C10-C11-N12 165°; C10-C11-N12-H38 -65° | 2.65
4: C1-N2-C3-C4 65°; N2-C3-C4-N5 17°; C4-N5-O6-H30 -1°; C9-C10-C11-N12 179°; C10-C11-N12-H38 168° | 5.99

**CN[C@]1(/C=N/O)CCC[C@@]2([C@H](N)S(N)(=O)=O)S[C@@H](B(O)O)C[C@@H]2C1**

1: C1-N2-C3-C4 -64°; N2-C3-C4-N5 -15°; C4-N5-O6-H30 -179°; C9-C10-C11-N12 180°; C10-C11-N12-H38 -58° | 0.00
2: C1-N2-C3-C4 63°; N2-C3-C4-N5 -115°; C4-N5-O6-H30 0°; C9-C10-C11-N12 177°; C10-C11-N12-H38 -60° | 3.56
3: C1-N2-C3-C4 170°; N2-C3-C4-N5 116°; C4-N5-O6-H30 -172°; C9-C10-C11-N12 171°; C10-C11-N12-H38 -178° | 4.18

**CN[C@]1(/C=N/O)CCS[C@@H]1F**

1: C1-N2-C3-C4 74°; N2-C3-C4-N5 -114°; C4-N5-O6-H17 179° | 0.00
2: C1-N2-C3-C4 -67°; N2-C3-C4-N5 117°; C4-N5-O6-H17 -179° | 0.03
3: C1-N2-C3-C4 -58°; N2-C3-C4-N5 -101°; C4-N5-O6-H17 -179° | 1.27
4: C1-N2-C3-C4 64°; N2-C3-C4-N5 -102°; C4-N5-O6-H17 179° | 2.84
5: C1-N2-C3-C4 55°; N2-C3-C4-N5 -118°; C4-N5-O6-H17 180° | 3.18

**CN[C@]1(/C=N\O)CCS[C@H]1F**

1: C1-N2-C3-C4 -47°; N2-C3-C4-N5 -53°; C4-N5-O6-H17 -179°; hydrogen bond N2-H···O6 2.27 Å | 0.00
2: C1-N2-C3-C4 -63°; N2-C3-C4-N5 -42°; C4-N5-O6-H17 13°; hydrogen bond O6-H···N2 1.80 Å | 0.68
3: C1-N2-C3-C4 -50°; N2-C3-C4-N5 -52°; C4-N5-O6-H17 180°; hydrogen bond N2-H···O6 2.25 Å | 1.86
4: C1-N2-C3-C4 60°; N2-C3-C4-N5 -92°; C4-N5-O6-H17 -179° | 2.26
5: C1-N2-C3-C4 63°; N2-C3-C4-N5 67°; C4-N5-O6-H17 177° | 2.96